Bond lengths and angles (computed, gas phase, atoms numbered as in the SMILES, hydrogens last)

O=C(CC1CC1)/N=C/Cl:

bond	length (Å)
O1=C2	1.205
C2-C3	1.505
C3-C4	1.509
C4-C5	1.499
C5-C6	1.506
C2-N7	1.426
N7=C8	1.256
C8-Cl9	1.720
C6-C4	1.503

angle	value (degrees)
O1-C2-C3	124.9
O1-C2-N7	122.1
C3-C2-N7	113.0
C2-C3-C4	111.4
C3-C4-C5	119.2
C3-C4-C6	118.5
C5-C4-C6	60.2
C4-C5-C6	60.1
C5-C6-C4	59.7
C2-N7-C8	115.7
N7-C8-Cl9	121.3

OC[C@H]1C[C@@H]1C1CCC1:

bond	length (Å)
O1-C2	1.420
C2-C3	1.497
C3-C4	1.503
C4-C5	1.504
C5-C6	1.494
C6-C7	1.547
C7-C8	1.544
C8-C9	1.544
C5-C3	1.506
C9-C6	1.547

angle	value (degrees)
O1-C2-C3	112.4
C2-C3-C4	119.3
C2-C3-C5	118.9
C4-C3-C5	60.0
C3-C4-C5	60.1
C4-C5-C6	120.3
C4-C5-C3	59.9
C6-C5-C3	120.0
C5-C6-C7	119.4
C5-C6-C9	118.9
C7-C6-C9	87.9
C6-C7-C8	88.2
C7-C8-C9	88.2
C8-C9-C6	88.3

COP(=O)(OC)OCNC(C)=O:

bond	length (Å)
C1-O2	1.436
O2-P3	1.581
P3=O4	1.458
P3-O5	1.565
O5-C6	1.435
P3-O7	1.572
O7-C8	1.453
C8-N9	1.417
N9-C10	1.376
C10-C11	1.506
C10=O12	1.214

angle	value (degrees)
C1-O2-P3	117.7
O2-P3-O4	114.3
O2-P3-O5	106.5
O2-P3-O7	101.7
O4-P3-O5	113.2
O4-P3-O7	116.3
O5-P3-O7	103.6
P3-O5-C6	120.3
P3-O7-C8	116.7
O7-C8-N9	111.9
C8-N9-C10	120.5
N9-C10-C11	114.3
N9-C10-O12	122.4
C11-C10-O12	123.2

CC(C)/C=C(/O)CC1CCC1:

bond	length (Å)
C1-C2	1.528
C2-C3	1.528
C2-C4	1.500
C4=C5	1.337
C5-O6	1.375
C5-C7	1.494
C7-C8	1.519
C8-C9	1.545
C9-C10	1.545
C10-C11	1.544
C11-C8	1.545

angle	value (degrees)
C1-C2-C3	110.3
C1-C2-C4	110.6
C3-C2-C4	110.5
C2-C4-C5	127.3
C4-C5-O6	122.3
C4-C5-C7	127.7
O6-C5-C7	110.0
C5-C7-C8	111.8
C7-C8-C9	118.6
C7-C8-C11	118.6
C9-C8-C11	88.1
C8-C9-C10	88.1
C9-C10-C11	88.2
C10-C11-C8	88.2